Conformers, computed (gas phase, atoms numbered as in the SMILES, hydrogens last, ±0.1 kcal/mol):

CC(=O)C[C@H](C#N)[C@@H]1CO1

| conformer | shape | relative energy (kcal/mol) |
| --- | --- | --- |
| 1 | C1-C2-C4-C5 -172°; C2-C4-C5-C6 -167°; C4-C5-C8-C9 135° | 0.00 |
| 2 | C1-C2-C4-C5 -152°; C2-C4-C5-C6 -167°; C4-C5-C8-C9 54° | 0.93 |
| 3 | C1-C2-C4-C5 -165°; C2-C4-C5-C6 -162°; C4-C5-C8-C9 -94° | 1.42 |
| 4 | C1-C2-C4-C5 168°; C2-C4-C5-C6 -77°; C4-C5-C8-C9 28° | 1.54 |

CN(C)[C@H]1[C@H](OC(F)(F)F)CC[C@H]1N(C)C

| conformer | shape | relative energy (kcal/mol) |
| --- | --- | --- |
| 1 | C1-N2-C4-C5 65°; C4-C5-O6-C7 157°; C5-O6-C7-F8 -61°; C12-C13-N14-C15 -54° | 0.00 |
| 2 | C1-N2-C4-C5 59°; C4-C5-O6-C7 156°; C5-O6-C7-F8 178°; C12-C13-N14-C15 58° | 0.76 |
| 3 | C1-N2-C4-C5 68°; C4-C5-O6-C7 102°; C5-O6-C7-F8 -177°; C12-C13-N14-C15 -60° | 0.91 |
| 4 | C1-N2-C4-C5 174°; C4-C5-O6-C7 158°; C5-O6-C7-F8 179°; C12-C13-N14-C15 -67° | 1.71 |
| 5 | C1-N2-C4-C5 -155°; C4-C5-O6-C7 100°; C5-O6-C7-F8 63°; C12-C13-N14-C15 -57° | 1.80 |

CN(C)[C@H]1[C@H](OC(F)(F)F)CC[C@@H]1N(C)C

| conformer | shape | relative energy (kcal/mol) |
| --- | --- | --- |
| 1 | C1-N2-C4-C5 75°; C4-C5-O6-C7 95°; C5-O6-C7-F8 -61°; C12-C13-N14-C15 57° | 0.00 |
| 2 | C1-N2-C4-C5 176°; C4-C5-O6-C7 160°; C5-O6-C7-F8 -179°; C12-C13-N14-C15 75° | 0.11 |
| 3 | C1-N2-C4-C5 -168°; C4-C5-O6-C7 147°; C5-O6-C7-F8 57°; C12-C13-N14-C15 77° | 0.13 |
| 4 | C1-N2-C4-C5 176°; C4-C5-O6-C7 162°; C5-O6-C7-F8 63°; C12-C13-N14-C15 173° | 1.19 |
| 5 | C1-N2-C4-C5 74°; C4-C5-O6-C7 151°; C5-O6-C7-F8 -65°; C12-C13-N14-C15 -77° | 1.38 |

CC(C)(C)[C@H]1OCN[C@H]1N

| conformer | shape | relative energy (kcal/mol) |
| --- | --- | --- |
| 1 | C1-C2-C5-O6 67°; N8-C9-N10-H25 65° | 0.00 |
| 2 | C1-C2-C5-O6 -53°; N8-C9-N10-H25 -174° | 1.50 |
| 3 | C1-C2-C5-O6 68°; N8-C9-N10-H25 74° | 1.51 |
| 4 | C1-C2-C5-O6 56°; N8-C9-N10-H25 -62° | 1.58 |
| 5 | C1-C2-C5-O6 -66°; N8-C9-N10-H25 43° | 4.39 |

CC(C)(C)[C@H]1OCN[C@@H]1N

| conformer | shape | relative energy (kcal/mol) |
| --- | --- | --- |
| 1 | C1-C2-C5-O6 -62°; N8-C9-N10-H25 66° | 0.00 |
| 2 | C1-C2-C5-O6 63°; N8-C9-N10-H25 -63° | 0.68 |
| 3 | C1-C2-C5-O6 -177°; N8-C9-N10-H25 -170° | 0.89 |
| 4 | C1-C2-C5-O6 -57°; N8-C9-N10-H25 71° | 3.18 |

NC(=O)N1CCCO1

| conformer | shape | relative energy (kcal/mol) |
| --- | --- | --- |
| 1 | H9-N1-C2-O3 16°; N1-C2-N4-C5 -145° | 0.00 |
| 2 | H9-N1-C2-O3 12°; N1-C2-N4-C5 -61° | 5.29 |